Computed positions (Å), displacements from the relaxed shape (Å), forces (kcal/mol/Å, ±0.2) and work on the way back, half of force times distance (kcal/mol), distorted molecules. Atoms in the order of the SMILES, hydrogens last

## CS(=O)(=O)[C@H](Cc1ccc(Cl)cc1)C(=O)O

atom x y z dx dy dz Fx Fy Fz work
C1 0.971 3.395 0.859 -0.079 0.051 -0.008 109.3 71.1 121.0 3.0
S2 -0.488 2.937 0.550 0.117 0.061 0.076 -246.0 16.2 -177.8 20.7
O3 -1.309 2.795 1.708 0.055 -0.038 0.021 1.1 12.7 21.2 0.0
O4 -1.046 3.816 -0.733 0.000 0.145 -0.100 58.4 -70.3 120.2 11.1
C5 -0.566 1.254 -0.196 -0.076 0.077 -0.084 15.3 1.0 87.1 4.2
C6 0.106 0.313 0.816 -0.057 0.065 -0.097 42.2 -62.2 23.9 4.4
C7 -0.009 -1.235 0.416 -0.016 -0.042 -0.088 -30.0 83.9 53.9 3.9
C8 1.031 -1.847 -0.241 0.012 0.004 -0.050 -11.9 48.7 20.0 0.5
C9 0.819 -3.115 -0.587 -0.043 0.054 0.018 175.4 -65.6 -90.7 6.4
C10 -0.226 -3.846 -0.286 0.099 -0.017 0.032 -52.4 -58.3 -14.9 2.3
Cl11 -0.513 -5.462 -0.867 0.015 0.010 -0.046 9.2 5.4 1.2 -0.1
C12 -1.211 -3.214 0.330 0.139 -0.020 -0.041 -191.3 24.7 99.8 15.6
C13 -1.169 -1.883 0.883 0.008 -0.005 0.106 74.0 -52.5 -88.4 4.3
C14 0.180 1.244 -1.417 -0.053 0.097 0.021 106.5 -13.1 20.4 3.2
O15 1.334 1.174 -1.683 -0.091 -0.101 -0.130 140.2 34.9 73.9 12.9
O16 -0.471 0.987 -2.372 0.128 0.033 0.091 -241.8 -46.7 -266.1 28.4
H17 0.959 4.530 1.161 -0.026 0.128 0.045 -0.3 -51.7 -14.8 3.6
H18 1.372 2.760 1.691 -0.020 -0.016 -0.034 -6.9 17.8 -10.0 -0.1
H19 1.542 3.204 0.056 -0.142 0.017 0.055 51.3 -5.1 -69.6 5.6
H20 -1.630 0.911 -0.272 -0.090 -0.009 -0.012 20.7 25.6 -4.9 1.0
H21 1.264 0.420 0.979 0.043 -0.075 -0.010 -51.1 13.5 -11.1 1.5
H22 -0.396 0.353 1.815 -0.090 -0.072 -0.065 9.2 11.0 -19.6 0.2
H23 1.924 -1.260 -0.390 -0.016 0.068 0.025 3.0 -7.0 -11.7 0.4
H24 1.724 -3.668 -1.193 0.076 0.013 -0.055 -53.0 30.3 34.9 2.8
H25 -2.412 -3.706 0.538 -0.148 0.022 -0.050 92.2 19.6 -18.0 6.2
H26 -1.962 -1.348 1.306 0.008 0.034 -0.015 -23.9 5.7 15.6 0.1
H27 -0.159 0.920 -3.400 -0.094 -0.051 -0.131 0.6 10.6 104.4 7.1

Sum of the work: 149.2 kcal/mol. Energy above the relaxed shape: 150.8 kcal/mol

## C=C[C@H](O/C=C/Oc1ccccc1)C(F)F

atom x y z dx dy dz Fx Fy Fz work
C1 -1.842 -1.418 -1.506 -0.013 0.003 0.008 22.2 -6.3 -51.8 0.4
C2 -2.586 -0.572 -0.841 0.004 0.007 -0.020 -16.5 2.8 20.1 0.2
C3 -2.711 -0.643 0.665 0.012 -0.032 -0.011 28.3 60.9 11.0 0.9
O4 -1.755 -1.526 1.325 0.085 -0.012 0.020 -181.4 -34.7 -39.8 7.9
C5 -0.600 -1.126 1.517 -0.043 -0.027 0.022 137.6 30.7 27.6 3.1
C6 -0.019 -0.001 1.151 -0.009 -0.031 0.103 -58.3 35.8 -83.1 4.6
O7 1.209 0.267 1.449 -0.060 -0.079 0.005 136.8 32.6 30.8 5.3
C8 2.191 0.696 0.481 0.062 -0.040 0.033 -103.2 -39.7 -40.6 3.1
C9 1.911 0.526 -0.880 0.018 0.030 0.020 -24.9 -36.9 -2.0 0.8
C10 2.882 0.917 -1.815 0.051 -0.003 0.023 -81.3 -15.7 -37.8 2.5
C11 3.930 1.649 -1.445 -0.062 0.081 -0.007 46.6 -3.0 85.9 1.9
C12 4.265 1.811 -0.039 0.048 0.018 0.043 -63.1 -25.1 -76.9 3.4
C13 3.322 1.326 0.819 0.032 -0.058 -0.044 40.8 41.2 129.6 3.4
C14 -4.092 -1.082 0.999 0.015 0.007 -0.078 -10.0 45.4 88.9 3.4
F15 -5.045 -0.278 0.475 -0.006 0.052 0.028 15.4 -5.9 -3.0 0.2
F16 -4.244 -0.957 2.439 0.043 -0.034 0.033 4.2 -4.4 -49.7 0.7
H17 -1.273 -2.175 -0.988 -0.038 0.002 0.032 4.6 0.2 -3.9 0.1
H18 -1.742 -1.294 -2.626 0.042 0.070 -0.035 -4.0 -11.7 34.4 1.1
H19 -3.259 0.103 -1.359 -0.078 -0.072 -0.036 6.4 5.5 5.7 0.6
H20 -2.588 0.464 1.097 0.008 0.071 0.000 -3.6 -53.0 -15.4 1.9
H21 0.041 -1.801 2.059 0.033 -0.004 -0.034 -1.9 -8.5 7.4 0.1
H22 -0.426 0.708 0.388 0.078 -0.044 -0.024 -6.6 -13.4 20.0 0.2
H23 0.986 -0.061 -1.206 -0.015 -0.034 0.009 33.1 23.2 11.7 0.6
H24 2.633 0.761 -2.901 -0.016 0.027 -0.014 12.5 1.1 29.1 0.3
H25 4.666 1.776 -2.132 -0.049 -0.115 0.040 45.4 25.6 -45.4 3.5
H26 5.119 2.293 0.278 0.001 -0.002 0.037 35.2 20.3 13.2 -0.2
H27 3.444 1.555 1.964 0.000 0.001 0.045 -1.9 -15.4 -50.2 1.1
H28 -4.292 -2.071 0.807 -0.020 0.066 -0.022 -12.4 -51.8 -15.8 1.4

Sum of the work: 52.3 kcal/mol. Energy above the relaxed shape: 52.1 kcal/mol

## FC(F)(F)Oc1nccc(C(F)(F)F)n1

atom x y z dx dy dz Fx Fy Fz work
F1 2.744 -2.745 1.625 0.013 0.001 0.014 -10.8 7.8 -0.8 0.1
C2 1.673 -1.994 1.349 0.010 0.026 0.008 -5.5 -47.4 -10.7 0.7
F3 1.355 -1.314 2.418 0.012 0.012 -0.002 -6.8 3.5 4.1 0.0
F4 0.657 -2.867 1.029 -0.008 -0.034 -0.013 24.3 27.5 12.6 0.6
O5 2.024 -1.233 0.291 0.012 -0.018 0.001 -15.3 19.2 -5.1 0.3
C6 1.119 -0.307 -0.211 0.005 0.019 0.004 -15.0 -30.2 8.4 0.3
N7 1.623 0.341 -1.227 0.002 -0.046 -0.013 -19.3 41.2 -17.3 0.9
C8 0.774 1.276 -1.758 -0.017 0.000 -0.012 13.5 -18.3 6.9 0.2
C9 -0.530 1.457 -1.280 -0.016 0.000 0.013 30.2 8.9 -17.9 0.4
C10 -0.904 0.659 -0.247 -0.005 0.016 0.002 -25.5 -25.5 21.0 0.1
C11 -2.325 0.683 0.368 -0.041 -0.028 0.009 64.9 37.3 9.3 1.8
F12 -2.196 0.939 1.685 0.023 -0.014 0.022 -8.8 -5.1 -6.8 0.1
F13 -3.013 1.674 -0.167 -0.009 -0.010 0.038 -16.7 7.0 -5.5 0.1
F14 -2.920 -0.437 0.194 0.017 -0.002 0.012 -26.9 -34.2 -2.6 0.2
N15 -0.129 -0.277 0.283 -0.036 -0.015 -0.021 32.1 3.2 2.2 0.6
H16 1.182 1.857 -2.593 -0.003 -0.009 -0.031 -6.2 -6.4 8.6 0.1
H17 -1.189 2.173 -1.699 -0.012 -0.013 0.029 -8.2 11.3 -6.5 0.1

Sum of the work: 6.6 kcal/mol. Energy above the relaxed shape: 6.6 kcal/mol

## FCc1cccc2ccccc12

atom x y z dx dy dz Fx Fy Fz work
F1 0.883 2.517 1.649 -0.008 -0.036 -0.087 -21.6 1.8 57.4 2.4
C2 1.378 2.197 0.461 -0.028 0.003 -0.029 71.0 -0.3 -37.2 0.5
C3 1.220 0.729 0.119 0.048 -0.016 -0.093 -142.1 135.6 29.1 5.8
C4 2.137 -0.114 0.100 -0.107 -0.008 -0.002 198.9 -65.0 1.7 10.4
C5 1.976 -1.487 -0.191 -0.089 -0.011 0.001 218.5 33.8 29.7 9.9
C6 0.837 -1.943 -0.332 0.033 0.034 0.036 -185.9 -116.7 -37.0 5.7
C7 -0.316 -1.117 -0.189 0.015 0.017 0.069 19.3 30.1 -16.1 0.2
C8 -1.594 -1.558 -0.456 0.046 0.081 -0.013 -18.2 -128.3 -8.3 5.6
C9 -2.708 -0.831 -0.293 0.022 -0.016 0.048 -32.2 50.7 -4.1 0.9
C10 -2.542 0.556 0.008 0.013 0.003 0.052 -17.4 -36.2 4.5 0.1
C11 -1.294 1.029 0.198 0.005 -0.042 0.053 24.2 6.1 -13.3 0.4
C12 -0.127 0.275 0.038 0.025 0.031 0.002 -21.1 -46.5 -3.7 1.0
H13 2.482 2.492 0.470 0.009 0.080 -0.034 -27.6 -13.1 -3.1 0.6
H14 0.894 2.876 -0.211 -0.025 0.045 0.038 -6.9 0.3 -23.0 0.3
H15 3.213 0.269 0.282 -0.031 -0.014 0.042 -39.8 -17.3 -8.6 -0.6
H16 2.946 -2.117 -0.209 0.019 0.005 0.066 -43.1 23.0 -3.8 0.5
H17 0.636 -3.014 -0.620 -0.018 0.010 -0.030 6.5 26.3 10.9 0.1
H18 -1.760 -2.754 -0.707 0.004 -0.063 -0.042 15.0 72.6 13.2 2.5
H19 -3.713 -1.211 -0.477 0.013 -0.001 0.007 9.5 -2.2 2.0 -0.1
H20 -3.384 1.205 0.156 0.036 0.009 0.114 -6.1 2.3 -1.9 0.2
H21 -1.147 2.040 0.365 0.034 -0.074 -0.033 -0.8 42.8 11.6 1.8

Sum of the work: 48.2 kcal/mol. Energy above the relaxed shape: 46.5 kcal/mol